Relaxed molecules: calculated positions (Å); atoms in the order of the SMILES, hydrogens last

atom x y z
N1 -0.308 -1.208 -2.043
C2 -0.426 -0.863 -0.945
C3 -0.533 -0.398 0.443
N4 -0.193 1.023 0.590
N5 0.956 1.295 0.210
N6 1.973 1.676 -0.108
H7 -1.562 -0.496 0.775
H8 0.093 -1.027 1.076

SMILES: N#CCN=[N+]=[N-]

---

atom x y z
C1 -1.001 -5.435 0.380
C2 -0.108 -4.324 -0.061
C3 -0.313 -3.027 0.211
C4 0.581 -1.978 -0.237
C5 0.452 -0.654 0.000
C6 -0.585 -0.047 0.811
C7 -0.817 1.274 0.950
C8 -0.154 2.379 0.246
C9 0.102 3.568 0.938
C10 0.719 4.642 0.311
C11 1.078 4.554 -1.030
C12 0.806 3.389 -1.738
C13 0.193 2.312 -1.107
H14 -1.844 -5.056 0.955
H15 -0.458 -6.150 0.999
H16 -1.390 -5.988 -0.477
H17 0.767 -4.596 -0.645
H18 -1.189 -2.750 0.788
H19 1.430 -2.306 -0.826
H20 1.200 0.006 -0.417
H21 -1.200 -0.712 1.403
H22 -1.563 1.573 1.678
H23 -0.181 3.643 1.980
H24 0.916 5.549 0.867
H25 1.552 5.391 -1.522
H26 1.059 3.320 -2.786
H27 -0.046 1.422 -1.674

SMILES: C/C=C/C=C\C=C/c1ccccc1

---

atom x y z
O1 -1.350 2.068 -0.851
C2 -0.199 2.003 -0.501
C3 0.477 0.726 -0.072
C4 -0.508 -0.398 0.169
Cl5 -1.364 -0.167 1.714
C6 0.164 -1.754 0.203
F7 0.657 -2.018 -1.037
F8 1.214 -1.750 1.056
H9 0.444 2.898 -0.505
H10 1.085 0.909 0.813
H11 1.166 0.444 -0.874
H12 -1.270 -0.410 -0.605
H13 -0.513 -2.555 0.489

SMILES: O=CC[C@H](Cl)C(F)F